Computed vibrations (isolated molecules, harmonic):

**O=C(/C=C/C1CC1)OCBr, C7H9BrO2**

Harmonic vibrations (cm^-1): 23, 58, 65, 106, 135, 155, 218, 228, 330, 341, 405, 511, 656, 731, 779, 790, 835, 857, 888, 922, 936, 970, 985, 1010, 1056, 1061, 1083, 1131, 1166, 1206, 1216, 1238, 1241, 1290, 1319, 1344, 1422, 1476, 1508, 1514, 1704, 1776, 3111, 3147, 3151, 3155, 3181, 3187, 3204, 3239, 3252
Zero-point energy: 93.4 kcal/mol
Entropy at 298.15 K (vibrations below 60 cm^-1 counted as 60): 444.0 J/(mol K)
Rotational constants (GHz): 4.374, 0.237, 0.229

**CS[C@H]1C[C@H](C(C)(C)C)CCC1=O, C11H20OS**

Harmonic vibrations (cm^-1): 17, 53, 65, 84, 141, 158, 177, 197, 230, 239, 256, 259, 274, 318, 336, 344, 389, 417, 442, 465, 502, 521, 563, 692, 711, 740, 778, 792, 840, 899, 943, 949, 952, 957, 968, 978, 988, 1003, 1043, 1048, 1057, 1097, 1131, 1163, 1179, 1218, 1243, 1257, 1270, 1283, 1299, 1302, 1334, 1355, 1363, 1368, 1389, 1402, 1403, 1405, 1432, 1469, 1473, 1485, 1489, 1489, 1492, 1498, 1506, 1515, 1518, 1528, 1758, 2995, 3026, 3028, 3029, 3032, 3037, 3044, 3048, 3075, 3097, 3098, 3099, 3102, 3106, 3112, 3117, 3118, 3119, 3140, 3151
Zero-point energy: 183.7 kcal/mol
Entropy at 298.15 K (vibrations below 60 cm^-1 counted as 60): 508.6 J/(mol K)
Rotational constants (GHz): 1.216, 0.437, 0.377

**CS[C@H]1C[C@@H](C(C)(C)C)CCC1=O, C11H20OS**

Harmonic vibrations (cm^-1): 23, 55, 81, 113, 127, 164, 177, 199, 230, 250, 254, 268, 275, 296, 340, 348, 373, 395, 438, 450, 495, 528, 561, 695, 731, 746, 776, 829, 848, 894, 943, 950, 951, 958, 975, 979, 993, 1004, 1041, 1046, 1075, 1094, 1114, 1135, 1160, 1206, 1232, 1255, 1266, 1274, 1293, 1318, 1337, 1346, 1353, 1364, 1381, 1397, 1403, 1405, 1432, 1472, 1477, 1487, 1492, 1494, 1499, 1500, 1508, 1516, 1519, 1529, 1777, 2974, 3005, 3026, 3028, 3029, 3034, 3038, 3043, 3048, 3097, 3101, 3102, 3104, 3108, 3116, 3118, 3118, 3121, 3136, 3162
Zero-point energy: 183.6 kcal/mol
Entropy at 298.15 K (vibrations below 60 cm^-1 counted as 60): 505.7 J/(mol K)
Rotational constants (GHz): 1.272, 0.400, 0.340

**COC(=O)OCCC(=O)O, C5H8O5**

Harmonic vibrations (cm^-1): 40, 57, 62, 107, 140, 166, 195, 253, 312, 377, 463, 528, 553, 652, 655, 701, 805, 812, 911, 941, 1017, 1094, 1108, 1154, 1179, 1191, 1229, 1260, 1300, 1332, 1346, 1395, 1452, 1476, 1487, 1499, 1505, 1511, 1800, 1815, 3069, 3070, 3107, 3118, 3153, 3170, 3185, 3771
Zero-point energy: 88.0 kcal/mol
Entropy at 298.15 K (vibrations below 60 cm^-1 counted as 60): 432.5 J/(mol K)
Rotational constants (GHz): 4.090, 0.524, 0.505

**C=C/C=C(/CF)C(=O)NC(C)=O, C8H10FNO2**

Harmonic vibrations (cm^-1): 33, 56, 90, 111, 117, 146, 172, 201, 224, 272, 303, 319, 379, 412, 444, 536, 579, 604, 664, 710, 747, 795, 852, 919, 940, 958, 962, 1007, 1036, 1044, 1049, 1067, 1158, 1195, 1260, 1268, 1302, 1318, 1381, 1405, 1417, 1460, 1462, 1481, 1515, 1530, 1638, 1688, 1754, 1784, 3069, 3071, 3132, 3138, 3148, 3148, 3180, 3225, 3249, 3565
Zero-point energy: 108.2 kcal/mol
Entropy at 298.15 K (vibrations below 60 cm^-1 counted as 60): 468.0 J/(mol K)
Rotational constants (GHz): 1.358, 0.568, 0.420

**C=C/C=C(\CF)C(=O)NC(C)=O, C8H10FNO2**

Harmonic vibrations (cm^-1): 16, 44, 57, 91, 97, 140, 166, 194, 228, 256, 298, 319, 383, 427, 468, 525, 565, 580, 675, 686, 745, 788, 844, 901, 942, 957, 980, 1014, 1031, 1043, 1049, 1067, 1122, 1192, 1258, 1291, 1303, 1329, 1361, 1417, 1421, 1460, 1462, 1481, 1508, 1530, 1638, 1688, 1750, 1782, 3071, 3083, 3148, 3148, 3150, 3154, 3180, 3191, 3250, 3611
Zero-point energy: 108.0 kcal/mol
Entropy at 298.15 K (vibrations below 60 cm^-1 counted as 60): 476.3 J/(mol K)
Rotational constants (GHz): 1.381, 0.502, 0.401